# Tautomeric equilibria, calculated (isolated molecules, 298.15 K, ±0.6 kcal/mol)

{"tautomer_a": "CC(CN)[Si](C)(C)c1ncc(CO)[nH]1", "tautomer_b": "CC(CN)[Si](C)(C)c1nc(CO)c[nH]1", "delta_h_a_to_b_kcal_per_mol": -0.8, "delta_g_a_to_b_kcal_per_mol": -0.7}